**Conformers of NC(=O)c1ncn(CCO)n1, computed (gas phase, atoms numbered as in the SMILES, hydrogens last, machine-learned potential, ±0.1 kcal/mol)**

conformer	shape	energy above the lowest (kcal/mol)
1	H12-N1-C2-O3 0°; N1-C2-C4-N5 -1°; C6-N7-C8-C9 -130°; N7-C8-C9-O10 -73°; C8-C9-O10-H19 55°; hydrogen bond O10-H···N11 2.11 Å	0.00
2	H12-N1-C2-O3 -1°; N1-C2-C4-N5 -1°; C6-N7-C8-C9 94°; N7-C8-C9-O10 -67°; C8-C9-O10-H19 163°	1.48
3	H12-N1-C2-O3 5°; N1-C2-C4-N5 176°; C6-N7-C8-C9 122°; N7-C8-C9-O10 71°; C8-C9-O10-H19 -52°; hydrogen bond O10-H···N11 2.12 Å	2.55
4	H12-N1-C2-O3 -179°; N1-C2-C4-N5 -2°; C6-N7-C8-C9 -116°; N7-C8-C9-O10 177°; C8-C9-O10-H19 168°	2.88
5	H12-N1-C2-O3 -177°; N1-C2-C4-N5 -179°; C6-N7-C8-C9 -89°; N7-C8-C9-O10 67°; C8-C9-O10-H19 -165°	3.37